**Deprotonation enthalpies of COCc1cccc(CCC(=O)O)c1 (computed, gas phase, 298.15 K, from a machine-learned potential, ±0.6 kcal/mol)**

ion formed	atom	deprotonation enthalpy (kcal/mol)
COCc1cccc(CCC(=O)[O-])c1	O	338.8
COCc1cccc(C[CH-]C(=O)O)c1	C	361.4